## Deprotonation enthalpies (calculated, gas phase, 298.15 K, machine-learned potential, ±2 kJ/mol)

### C#CC(C)=NC

ion formed,atom,deprotonation enthalpy (kJ/mol)
[C-]#CC(C)=NC,C,1514.6

### N#CCc1ccccc1

ion formed,atom,deprotonation enthalpy (kJ/mol)
N#C[CH-]c1ccccc1,C,1465.3

### COc1cc(C(C)(CS)C(O)c2ccccc2)nnc1NO

ion formed,atom,deprotonation enthalpy (kJ/mol)
COc1cc(C(C)(C[S-])C(O)c2ccccc2)nnc1NO,S,1406.3
COc1cc(C(C)(CS)C(O)c2ccccc2)nnc1[N-]O,N,1415.3
COc1cc(C(C)(CS)C(O)c2ccccc2)nnc1N[O-],O,1468.0

### C#Cc1nc(Br)c[nH]1

ion formed,atom,deprotonation enthalpy (kJ/mol)
C#Cc1nc(Br)c[n-]1,N,1389.4
[C-]#Cc1nc(Br)c[nH]1,C,1509.6

### O=C1OC(Br)CC1F

ion formed,atom,deprotonation enthalpy (kJ/mol)
O=C1OC(Br)C[C-]1F,C,1487.2

### CC(=O)OCOC(=O)CC(=O)O

ion formed,atom,deprotonation enthalpy (kJ/mol)
CC(=O)OCOC(=O)[CH-]C(=O)O,C,1380.5
CC(=O)OCOC(=O)CC(=O)[O-],O,1383.5
[CH2-]C(=O)OCOC(=O)CC(=O)O,C,1480.7